## Tautomers, computed (gas phase, 298.15 K, from a machine-learned potential, ±1.7 kJ/mol)

| tautomer A | tautomer B | ΔH (A to B) (kJ/mol) | ΔG (A to B) (kJ/mol) |
| --- | --- | --- | --- |
| NCc1cnnc(O)c1 | NCc1cn[nH]c(=O)c1 | -25.8 | -26.0 |